**Computed vibrations (isolated molecules, harmonic)**

**FC(F)(F)[C@@H]1CO[C@@H]2C[C@H](SC3CCSCC3)SC[C@@H]12, C13H19F3OS3**

Harmonic vibrations (cm^-1): 15, 26, 27, 47, 69, 76, 96, 130, 169, 176, 197, 202, 238, 243, 258, 316, 333, 334, 346, 350, 356, 416, 420, 440, 472, 507, 541, 574, 582, 619, 674, 677, 679, 708, 713, 724, 750, 798, 817, 831, 843, 849, 934, 947, 948, 977, 980, 1025, 1031, 1036, 1045, 1049, 1060, 1087, 1108, 1112, 1123, 1150, 1161, 1164, 1175, 1180, 1185, 1197, 1201, 1226, 1248, 1261, 1271, 1281, 1282, 1292, 1307, 1310, 1320, 1339, 1344, 1351, 1361, 1381, 1383, 1390, 1401, 1430, 1442, 1467, 1472, 1477, 1477, 1483, 1491, 1526, 2921, 3021, 3033, 3035, 3038, 3042, 3045, 3048, 3053, 3062, 3068, 3070, 3081, 3087, 3104, 3110, 3114, 3116, 3126
Zero-point energy: 196.9 kcal/mol
Entropy at 298.15 K (vibrations below 60 cm^-1 counted as 60): 601.8 J/(mol K)
Rotational constants (GHz): 0.864, 0.094, 0.090

**C#CCC/C=C/c1ccco1, C10H10O**

Harmonic vibrations (cm^-1): 43, 57, 62, 118, 137, 171, 291, 322, 342, 382, 454, 538, 605, 645, 650, 675, 745, 746, 787, 805, 845, 878, 899, 941, 960, 986, 1011, 1031, 1044, 1097, 1118, 1183, 1190, 1240, 1275, 1297, 1309, 1327, 1339, 1381, 1428, 1483, 1497, 1534, 1610, 1717, 2176, 3038, 3048, 3080, 3100, 3156, 3168, 3258, 3269, 3292, 3465
Zero-point energy: 106.1 kcal/mol
Entropy at 298.15 K (vibrations below 60 cm^-1 counted as 60): 432.9 J/(mol K)
Rotational constants (GHz): 5.580, 0.355, 0.342